# Calculated deprotonation enthalpies (isolated molecules, 298.15 K, ±0.5 kcal/mol)

## OCc1ccc(CO)cc1

ion formed	atom	deprotonation enthalpy (kcal/mol)
[O-]Cc1ccc(CO)cc1	O	366.2

## COC(=O)c1nc(CO)c[nH]1

ion formed	atom	deprotonation enthalpy (kcal/mol)
COC(=O)c1nc(CO)c[n-]1	N	336.5
COC(=O)c1nc(C[O-])c[nH]1	O	369.9

## C1NC2COCNC2N1

ion formed	atom	deprotonation enthalpy (kcal/mol)
C1NC2COC[N-]C2N1	N	373.8
C1[N-]C2COCNC2N1	N	379.7
C1[N-]C2NCOCC2N1	N	380.2

## OCCc1c(CO)ccnc1C(O)c1ccc2cnnnc2c1

ion formed	atom	deprotonation enthalpy (kcal/mol)
[O-]Cc1ccnc(C(O)c2ccc3cnnnc3c2)c1CCO	O	339.9
[O-]C(c1ccc2cnnnc2c1)c1nccc(CO)c1CCO	O	346.8